Bond dissociation enthalpies (computed, isolated molecules, 298.15 K, from a machine-learned potential, ±2 kJ/mol)

**Nc1ccc(-c2ccc(-c3ccco3)cc2)cc1**

bond  radicals formed                                         bond dissociation enthalpy (kJ/mol)
C-C   Nc1ccc(-c2cc[c]cc2)cc1 + [c]1ccco1                      537
C-H   Nc1ccc(-c2ccc(-c3c[c]co3)cc2)cc1 + hydrogen atom, [H]   501
C-H   Nc1ccc(-c2ccc(-c3cc[c]o3)cc2)cc1 + hydrogen atom, [H]   501
C-C   Nc1cc[c]cc1 + [c]1ccc(-c2ccco2)cc1                      501
C-H   Nc1ccc(-c2ccc(-c3[c]cco3)cc2)cc1 + hydrogen atom, [H]   500
C-H   Nc1[c]cc(-c2ccc(-c3ccco3)cc2)cc1 + hydrogen atom, [H]   473
C-H   Nc1ccc(-c2c[c]c(-c3ccco3)cc2)cc1 + hydrogen atom, [H]   471
C-H   Nc1ccc(-c2[c]cc(-c3ccco3)cc2)cc1 + hydrogen atom, [H]   470
C-H   Nc1c[c]c(-c2ccc(-c3ccco3)cc2)cc1 + hydrogen atom, [H]   470
C-N   amino radical, [NH2] + [c]1ccc(-c2ccc(-c3ccco3)cc2)cc1  437
N-H   [NH]c1ccc(-c2ccc(-c3ccco3)cc2)cc1 + hydrogen atom, [H]  375

**Nc1ccc(-c2ccc(-c3cccs3)cc2)cc1**

bond  radicals formed                                         bond dissociation enthalpy (kJ/mol)
C-C   Nc1ccc(-c2cc[c]cc2)cc1 + [c]1cccs1                      519
C-C   Nc1cc[c]cc1 + [c]1ccc(-c2cccs2)cc1                      501
C-H   Nc1ccc(-c2ccc(-c3cc[c]s3)cc2)cc1 + hydrogen atom, [H]   492
C-H   Nc1ccc(-c2ccc(-c3c[c]cs3)cc2)cc1 + hydrogen atom, [H]   482
C-H   Nc1ccc(-c2ccc(-c3[c]ccs3)cc2)cc1 + hydrogen atom, [H]   481
C-H   Nc1[c]cc(-c2ccc(-c3cccs3)cc2)cc1 + hydrogen atom, [H]   473
C-H   Nc1ccc(-c2c[c]c(-c3cccs3)cc2)cc1 + hydrogen atom, [H]   470
C-H   Nc1ccc(-c2[c]cc(-c3cccs3)cc2)cc1 + hydrogen atom, [H]   470
C-H   Nc1c[c]c(-c2ccc(-c3cccs3)cc2)cc1 + hydrogen atom, [H]   470
C-N   amino radical, [NH2] + [c]1ccc(-c2ccc(-c3cccs3)cc2)cc1  437
N-H   [NH]c1ccc(-c2ccc(-c3cccs3)cc2)cc1 + hydrogen atom, [H]  375

**Nc1ccc(-c2ccc(OC(F)(F)F)cc2)cc1**

bond  radicals formed                                          bond dissociation enthalpy (kJ/mol)
C-F   Nc1ccc(-c2ccc(O[C](F)F)cc2)cc1 + fluorine atom, [F]      533
C-C   Nc1cc[c]cc1 + FC(F)(F)Oc1cc[c]cc1                        502
C-H   Nc1ccc(-c2c[c]c(OC(F)(F)F)cc2)cc1 + hydrogen atom, [H]   478
C-H   Nc1[c]cc(-c2ccc(OC(F)(F)F)cc2)cc1 + hydrogen atom, [H]   474
C-H   Nc1ccc(-c2[c]cc(OC(F)(F)F)cc2)cc1 + hydrogen atom, [H]   472
C-H   Nc1c[c]c(-c2ccc(OC(F)(F)F)cc2)cc1 + hydrogen atom, [H]   470
C-O   Nc1ccc(-c2cc[c]cc2)cc1 + [O]C(F)(F)F                     465
C-N   amino radical, [NH2] + FC(F)(F)Oc1ccc(-c2cc[c]cc2)cc1    438
N-H   [NH]c1ccc(-c2ccc(OC(F)(F)F)cc2)cc1 + hydrogen atom, [H]  378
C-O   Nc1ccc(-c2ccc([O])cc2)cc1 + F[C](F)F                     330

**Nc1ccc(S)cc1**

bond  radicals formed                       bond dissociation enthalpy (kJ/mol)
C-H   Nc1c[c]c(S)cc1 + hydrogen atom, [H]   473
C-H   Nc1[c]cc(S)cc1 + hydrogen atom, [H]   473
C-N   amino radical, [NH2] + Sc1cc[c]cc1    437
N-H   [NH]c1ccc(S)cc1 + hydrogen atom, [H]  373
C-S   Nc1cc[c]cc1 + sulfanyl radical, [SH]  370
S-H   Nc1ccc([S])cc1 + hydrogen atom, [H]   320

**O=C(O)Cc1ccc(CC(=O)O)cc1**

bond  radicals formed                                   bond dissociation enthalpy (kJ/mol)
C-H   O=C(O)Cc1[c]cc(CC(=O)O)cc1 + hydrogen atom, [H]   472
O-H   [O]C(=O)Cc1ccc(CC(=O)O)cc1 + hydrogen atom, [H]   457
C-O   O=[C]Cc1ccc(CC(=O)O)cc1 + hydroxyl radical, [OH]  456
C-C   [CH2]C(=O)O + O=C(O)Cc1cc[c]cc1                   411
C-H   O=C(O)[CH]c1ccc(CC(=O)O)cc1 + hydrogen atom, [H]  351
C-C   O=[C]O + [CH2]c1ccc(CC(=O)O)cc1                   332

**O=C(O)Cc1ccc(Cl)cc1**

bond  radicals formed                              bond dissociation enthalpy (kJ/mol)
C-H   O=C(O)Cc1c[c]c(Cl)cc1 + hydrogen atom, [H]   479
C-H   O=C(O)Cc1[c]cc(Cl)cc1 + hydrogen atom, [H]   472
O-H   [O]C(=O)Cc1ccc(Cl)cc1 + hydrogen atom, [H]   457
C-O   O=[C]Cc1ccc(Cl)cc1 + hydroxyl radical, [OH]  456
C-C   [CH2]C(=O)O + Clc1cc[c]cc1                   412
C-Cl  O=C(O)Cc1cc[c]cc1 + chlorine atom, [Cl]      406
C-H   O=C(O)[CH]c1ccc(Cl)cc1 + hydrogen atom, [H]  350
C-C   O=[C]O + [CH2]c1ccc(Cl)cc1                   331

**O=C(O)Cc1ccc(S)cc1**

bond  radicals formed                             bond dissociation enthalpy (kJ/mol)
C-H   O=C(O)Cc1[c]cc(S)cc1 + hydrogen atom, [H]   473
C-H   O=C(O)Cc1c[c]c(S)cc1 + hydrogen atom, [H]   472
O-H   [O]C(=O)Cc1ccc(S)cc1 + hydrogen atom, [H]   457
C-O   O=[C]Cc1ccc(S)cc1 + hydroxyl radical, [OH]  456
C-C   [CH2]C(=O)O + Sc1cc[c]cc1                   413
C-S   O=C(O)Cc1cc[c]cc1 + sulfanyl radical, [SH]  368
C-H   O=C(O)[CH]c1ccc(S)cc1 + hydrogen atom, [H]  345
S-H   O=C(O)Cc1ccc([S])cc1 + hydrogen atom, [H]   336
C-C   O=[C]O + [CH2]c1ccc(S)cc1                   329

**O=C(O)c1ccc(C(=O)O)cc1**

bond  radicals formed                                 bond dissociation enthalpy (kJ/mol)
C-H   O=C(O)c1[c]cc(C(=O)O)cc1 + hydrogen atom, [H]   478
O-H   [O]C(=O)c1ccc(C(=O)O)cc1 + hydrogen atom, [H]   460
C-O   O=[C]c1ccc(C(=O)O)cc1 + hydroxyl radical, [OH]  460
C-C   O=[C]O + O=C(O)c1cc[c]cc1                       444